Conformers (calculated, gas phase, atoms numbered as in the SMILES, hydrogens last, ±0.4 kJ/mol)

**Cc1c(C(C)C)ccc2c(Cn3nnc([N+](=O)[O-])n3)ccnc12**

| conformer | shape | relative energy (kJ/mol) |
| --- | --- | --- |
| 1 | C2-C3-C4-C5 -112°; C9-C10-C11-N12 -72°; C10-C11-N12-N13 116°; N14-C15-N16-O17 -10° | 0.0 |
| 2 | C2-C3-C4-C5 106°; C9-C10-C11-N12 72°; C10-C11-N12-N13 -119°; N14-C15-N16-O17 -3° | 0.0 |
| 3 | C2-C3-C4-C5 99°; C9-C10-C11-N12 -71°; C10-C11-N12-N13 121°; N14-C15-N16-O17 179° | 0.1 |
| 4 | C2-C3-C4-C5 -132°; C9-C10-C11-N12 74°; C10-C11-N12-N13 -115°; N14-C15-N16-O17 2° | 0.1 |
| 5 | C2-C3-C4-C5 159°; C9-C10-C11-N12 73°; C10-C11-N12-N13 -117°; N14-C15-N16-O17 -176° | 1.5 |

**O=C(CC(F)F)OCc1ccncc1**

| conformer | shape | relative energy (kJ/mol) |
| --- | --- | --- |
| 1 | O1-C2-C3-C4 34°; C2-C3-C4-F5 70°; O1-C2-O7-C8 3°; C2-O7-C8-C9 84°; O7-C8-C9-C10 80° | 0.0 |
| 2 | O1-C2-C3-C4 54°; C2-C3-C4-F5 -175°; O1-C2-O7-C8 -2°; C2-O7-C8-C9 -79°; O7-C8-C9-C10 109° | 1.7 |
| 3 | O1-C2-C3-C4 141°; C2-C3-C4-F5 -179°; O1-C2-O7-C8 0°; C2-O7-C8-C9 87°; O7-C8-C9-C10 86° | 2.4 |
| 4 | O1-C2-C3-C4 148°; C2-C3-C4-F5 -61°; O1-C2-O7-C8 -3°; C2-O7-C8-C9 -75°; O7-C8-C9-C10 146° | 2.7 |
| 5 | O1-C2-C3-C4 31°; C2-C3-C4-F5 -172°; O1-C2-O7-C8 1°; C2-O7-C8-C9 180°; O7-C8-C9-C10 125° | 3.1 |

**CC(=O)N[C@@]1(CO)CCN[C@@H]1/C=C/c1cc[nH]c1**

| conformer | shape | relative energy (kJ/mol) |
| --- | --- | --- |
| 1 | C1-C2-N4-C5 -178°; C2-N4-C5-C6 -60°; N4-C5-C6-O7 87°; C5-C6-O7-H25 -50°; N10-C11-C12-C13 120°; hydrogen bond O7-H···O3 1.84 Å | 0.0 |
| 2 | C1-C2-N4-C5 -174°; C2-N4-C5-C6 -173°; N4-C5-C6-O7 -45°; C5-C6-O7-H25 -59°; N10-C11-C12-C13 136° | 4.2 |
| 3 | C1-C2-N4-C5 174°; C2-N4-C5-C6 -174°; N4-C5-C6-O7 60°; C5-C6-O7-H25 178°; N10-C11-C12-C13 138° | 6.0 |
| 4 | C1-C2-N4-C5 177°; C2-N4-C5-C6 -65°; N4-C5-C6-O7 -48°; C5-C6-O7-H25 74°; N10-C11-C12-C13 124° | 7.9 |
| 5 | C1-C2-N4-C5 -173°; C2-N4-C5-C6 -54°; N4-C5-C6-O7 90°; C5-C6-O7-H25 -59°; N10-C11-C12-C13 12°; hydrogen bond O7-H···O3 1.84 Å | 9.5 |

**C=CCC(=O)O[C@@H](C)COC(C)=O**

| conformer | shape | relative energy (kJ/mol) |
| --- | --- | --- |
| 1 | C1-C2-C3-C4 119°; C2-C3-C4-O5 86°; C3-C4-O6-C7 174°; C4-O6-C7-C8 146°; O6-C7-C9-O10 61° | 0.0 |
| 2 | C1-C2-C3-C4 128°; C2-C3-C4-O5 15°; C3-C4-O6-C7 -180°; C4-O6-C7-C8 84°; O6-C7-C9-O10 65° | 4.1 |
| 3 | C1-C2-C3-C4 129°; C2-C3-C4-O5 11°; C3-C4-O6-C7 -180°; C4-O6-C7-C8 84°; O6-C7-C9-O10 67° | 4.7 |
| 4 | C1-C2-C3-C4 -128°; C2-C3-C4-O5 -11°; C3-C4-O6-C7 179°; C4-O6-C7-C8 159°; O6-C7-C9-O10 -62° | 5.3 |
| 5 | C1-C2-C3-C4 -119°; C2-C3-C4-O5 -83°; C3-C4-O6-C7 -177°; C4-O6-C7-C8 82°; O6-C7-C9-O10 67° | 5.8 |

**C#CC(CO)CO**

| conformer | shape | relative energy (kJ/mol) |
| --- | --- | --- |
| 1 | C2-C3-C4-O5 -60°; C3-C4-O5-H12 62°; C2-C3-C6-O7 58°; C3-C6-O7-H15 46°; hydrogen bond O7-H···O5 2.04 Å | 0.0 |
| 2 | C2-C3-C4-O5 -69°; C3-C4-O5-H12 62°; C2-C3-C6-O7 174°; C3-C6-O7-H15 -81° | 0.4 |
| 3 | C2-C3-C4-O5 179°; C3-C4-O5-H12 -73°; C2-C3-C6-O7 -170°; C3-C6-O7-H15 -53°; hydrogen bond O7-H···O5 2.03 Å | 1.0 |
| 4 | C2-C3-C4-O5 60°; C3-C4-O5-H12 -59°; C2-C3-C6-O7 -60°; C3-C6-O7-H15 59° | 2.2 |
| 5 | C2-C3-C4-O5 176°; C3-C4-O5-H12 -179°; C2-C3-C6-O7 -59°; C3-C6-O7-H15 58° | 4.2 |

**C[Si](C)(C)C=C=CC1CC1**

| conformer | shape | relative energy (kJ/mol) |
| --- | --- | --- |
| 1 | C1-Si2-C5-C6 115°; C6-C7-C8-C9 -17° | 0.0 |
| 2 | C1-Si2-C5-C6 107°; C6-C7-C8-C9 -13° | 0.2 |
| 3 | C1-Si2-C5-C6 -118°; C6-C7-C8-C9 79° | 1.6 |
| 4 | C1-Si2-C5-C6 -6°; C6-C7-C8-C9 80° | 1.6 |